**Computed conformers of COC(=O)CCc1ncccc1OC[C@@H]1CCSC1 (gas phase, atoms numbered as in the SMILES, hydrogens last, machine-learned potential, ±0.1 kcal/mol)**

conformer: shape, ΔE (kcal/mol)
1: C1-O2-C3-O4 -1°; O2-C3-C5-C6 -95°; C3-C5-C6-C7 69°; C5-C6-C7-N8 90°; C11-C12-O13-C14 1°, 0.00
2: C1-O2-C3-O4 0°; O2-C3-C5-C6 176°; C3-C5-C6-C7 -68°; C5-C6-C7-N8 -56°; C11-C12-O13-C14 55°, 0.64
3: C1-O2-C3-O4 1°; O2-C3-C5-C6 95°; C3-C5-C6-C7 172°; C5-C6-C7-N8 103°; C11-C12-O13-C14 4°, 1.21
4: C1-O2-C3-O4 0°; O2-C3-C5-C6 177°; C3-C5-C6-C7 179°; C5-C6-C7-N8 99°; C11-C12-O13-C14 7°, 2.15
5: C1-O2-C3-O4 0°; O2-C3-C5-C6 -46°; C3-C5-C6-C7 -180°; C5-C6-C7-N8 -1°; C11-C12-O13-C14 0°, 2.21